Deprotonation enthalpies, calculated (gas phase, 298.15 K, ±0.4 kcal/mol)

CC(C)c1nc[nH]n1:

ion formed: atom | deprotonation enthalpy (kcal/mol)
CC(C)c1nc[n-]n1: N | 344.3

C=CS(C)(=O)=O:

C=CS([CH2-])(=O)=O: C | 364.1